**Deprotonation enthalpies (calculated, gas phase, 298.15 K, ±2 kJ/mol)**

NC(=O)c1nnno1:

ion formed	atom	deprotonation enthalpy (kJ/mol)
[NH-]C(=O)c1nnno1	N	1423.7

NC(=O)c1nnon1:

ion formed	atom	deprotonation enthalpy (kJ/mol)
[NH-]C(=O)c1nnon1	N	1436.3

NC(=O)c1nonc1Br:

ion formed	atom	deprotonation enthalpy (kJ/mol)
[NH-]C(=O)c1nonc1Br	N	1440.7

NC(=O)c1nsc(Cl)n1:

ion formed	atom	deprotonation enthalpy (kJ/mol)
[NH-]C(=O)c1nsc(Cl)n1	N	1476.4

NC(=O)c1occ([N+](=O)[O-])c1COC1CCCSC1:

ion formed	atom	deprotonation enthalpy (kJ/mol)
[NH-]C(=O)c1occ([N+](=O)[O-])c1COC1CCCSC1	N	1429.6

NC(=O)c1occc1SCn1nnc(C(F)(F)F)n1:

ion formed	atom	deprotonation enthalpy (kJ/mol)
[NH-]C(=O)c1occc1SCn1nnc(C(F)(F)F)n1	N	1437.0

NC(=O)c1onnc1NC(=O)C(F)(F)F:

ion formed	atom	deprotonation enthalpy (kJ/mol)
NC(=O)c1onnc1[N-]C(=O)C(F)(F)F	N	1315.8
[NH-]C(=O)c1onnc1NC(=O)C(F)(F)F	N	1376.1

NC(=O)c1sccc1Cl:

ion formed	atom	deprotonation enthalpy (kJ/mol)
[NH-]C(=O)c1sccc1Cl	N	1472.6

NC(=O)c1sncc1CC(=O)c1cccc2nnsc12:

ion formed	atom	deprotonation enthalpy (kJ/mol)
NC(=O)c1sncc1[CH-]C(=O)c1cccc2nnsc12	C	1344.1
[NH-]C(=O)c1sncc1CC(=O)c1cccc2nnsc12	N	1409.0

NC(=O)n1ccnc1:

ion formed	atom	deprotonation enthalpy (kJ/mol)
[NH-]C(=O)n1ccnc1	N	1421.4

NC(=O)n1ccnn1:

ion formed	atom	deprotonation enthalpy (kJ/mol)
[NH-]C(=O)n1ccnn1	N	1440.1

NC(=O)n1cnc(NC(=O)c2cccc3c2CCSC3)c1:

ion formed	atom	deprotonation enthalpy (kJ/mol)
NC(=O)n1cnc([N-]C(=O)c2cccc3c2CCSC3)c1	N	1414.5
[NH-]C(=O)n1cnc(NC(=O)c2cccc3c2CCSC3)c1	N	1416.0